Computed dissociation curves (gas phase, molecules kept rigid in the shapes that they have in contact, zero with the same shapes far apart, ±0.004 eV)

O=COCCS and CC(C)=O, S···O:

| distance (Å) | interaction energy (eV) |
| --- | --- |
| 3.04 | -0.219 |
| 3.24 | -0.333 |
| 3.44 | -0.359 |
| 3.64 | -0.344 |
| 3.84 | -0.310 |
| 4.14 | -0.252 |
| 4.44 | -0.198 |
| 4.94 | -0.131 |
| 5.44 | -0.086 |
| 6.44 | -0.040 |
| 7.44 | -0.021 |
| 9.44 | -0.008 |

N=C(N)CC=O and O, N···H:

| distance (Å) | interaction energy (eV) |
| --- | --- |
| 1.50 | -0.158 |
| 1.70 | -0.364 |
| 1.90 | -0.409 |
| 2.10 | -0.384 |
| 2.30 | -0.335 |
| 2.60 | -0.256 |
| 2.90 | -0.189 |
| 3.40 | -0.115 |
| 3.90 | -0.071 |
| 4.90 | -0.032 |
| 5.90 | -0.016 |
| 7.90 | -0.006 |

C=C and N#Cc1ccccc1, C···N:

| distance (Å) | interaction energy (eV) |
| --- | --- |
| 3.14 | -0.073 |
| 3.34 | -0.108 |
| 3.54 | -0.116 |
| 3.74 | -0.111 |
| 3.94 | -0.101 |
| 4.24 | -0.082 |
| 4.54 | -0.064 |
| 5.04 | -0.041 |
| 5.54 | -0.026 |
| 6.54 | -0.011 |
| 7.54 | -0.006 |
| 9.54 | -0.002 |

CCO and CC#N, H···N:

| distance (Å) | interaction energy (eV) |
| --- | --- |
| 1.67 | -0.091 |
| 1.87 | -0.202 |
| 2.07 | -0.227 |
| 2.27 | -0.215 |
| 2.47 | -0.190 |
| 2.77 | -0.149 |
| 3.07 | -0.115 |
| 3.57 | -0.076 |
| 4.07 | -0.052 |
| 5.07 | -0.027 |
| 6.07 | -0.015 |
| 8.07 | -0.008 |

OCCO and c1ccsc1, C···S:

| distance (Å) | interaction energy (eV) |
| --- | --- |
| 3.43 | -0.106 |
| 3.63 | -0.215 |
| 3.83 | -0.239 |
| 4.03 | -0.225 |
| 4.23 | -0.197 |
| 4.53 | -0.152 |
| 4.83 | -0.114 |
| 5.33 | -0.070 |
| 5.83 | -0.044 |
| 6.83 | -0.019 |
| 7.83 | -0.010 |
| 9.83 | -0.003 |

N#CCN1CC1 and Nc1ccccc1, C···C:

| distance (Å) | interaction energy (eV) |
| --- | --- |
| 2.88 | -0.144 |
| 3.08 | -0.262 |
| 3.28 | -0.290 |
| 3.48 | -0.274 |
| 3.68 | -0.241 |
| 3.98 | -0.188 |
| 4.28 | -0.142 |
| 4.78 | -0.088 |
| 5.28 | -0.056 |
| 6.28 | -0.025 |
| 7.28 | -0.014 |
| 9.28 | -0.005 |